# Bond dissociation enthalpies of CC(=O)c1cnn[nH]1, calculated (isolated molecules, 298.15 K, ±1.9 kJ/mol)

bond	radicals formed	bond dissociation enthalpy (kJ/mol)
C-C	[CH3] + O=[C]c1cnn[nH]1	371.7
C-H	[CH2]C(=O)c1cnn[nH]1 + [H]	402.8
C-C	C[C]=O + [c]1cnn[nH]1	450.4
N-H	CC(=O)C1=CN=N[N]1 + [H]	458.5
C-H	CC(=O)c1[c]nn[nH]1 + [H]	500.0